**Calculated bonds broken and formed (isolated molecules, 298.15 K, bond dissociation enthalpies in kJ/mol, ±3 kJ/mol)**

N#CC1CC(c2ccccc2)C(=O)O1 + hydrogen peroxide, OO -> O=C1OC(O)CC1c1ccccc1 + N#CO; broken C-C in N#CC1CC(c2ccccc2)C(=O)O1 473.0, O-O in hydrogen peroxide, OO 209.5; formed C-O in O=C1OC(O)CC1c1ccccc1 423.0, C-O in N#CO 491.9; ΔH 682.5 - 914.9 = -232.4 kJ/mol